Vibrations (computed, gas phase, harmonic)

**C=C[C@@H](N)S/C=C\C(F)F, C6H9F2NS**

Vibrational wavenumbers, cm⁻¹: 26, 35, 67, 84, 133, 167, 264, 285, 312, 338, 393, 413, 502, 530, 543, 634, 653, 722, 758, 782, 876, 906, 954, 973, 1022, 1047, 1071, 1089, 1142, 1147, 1226, 1228, 1263, 1326, 1347, 1384, 1404, 1427, 1453, 1662, 1666, 1687, 3068, 3107, 3152, 3158, 3179, 3194, 3253, 3502, 3594
Zero-point energy: 91.7 kcal/mol
Entropy at 298.15 K (vibrations below 60 cm^-1 counted as 60): 444.9 J/(mol K)
Rotational constants (GHz): 2.468, 0.480, 0.474

**C#CCC(=O)CS, C5H6OS**

Vibrational wavenumbers, cm⁻¹: 58, 78, 150, 191, 268, 318, 355, 473, 495, 565, 651, 665, 709, 787, 819, 942, 978, 1015, 1160, 1204, 1260, 1283, 1308, 1449, 1453, 1776, 2177, 2702, 3053, 3087, 3121, 3157, 3459
Zero-point energy: 58.8 kcal/mol
Entropy at 298.15 K (vibrations below 60 cm^-1 counted as 60): 375.8 J/(mol K)
Rotational constants (GHz): 2.365, 1.934, 1.206

**CSCC[C@@H](Cl)CC(C)=O, C7H13ClOS**

Vibrational wavenumbers, cm⁻¹: 39, 46, 76, 96, 110, 116, 158, 182, 219, 273, 279, 303, 379, 398, 475, 520, 583, 672, 714, 749, 795, 832, 858, 947, 960, 979, 986, 1018, 1060, 1097, 1142, 1184, 1188, 1199, 1256, 1292, 1320, 1352, 1362, 1375, 1400, 1416, 1457, 1465, 1474, 1474, 1483, 1486, 1505, 1770, 3034, 3038, 3040, 3046, 3053, 3078, 3089, 3115, 3117, 3125, 3131, 3146, 3165
Zero-point energy: 119.7 kcal/mol
Entropy at 298.15 K (vibrations below 60 cm^-1 counted as 60): 474.4 J/(mol K)
Rotational constants (GHz): 1.091, 0.662, 0.453